Enthalpies of isomers, calculated (gas phase, 298.15 K, ±0.2 kcal/mol)

**C7H8N2O3**

isomer	relative enthalpy (kcal/mol)
C=C[C@H](CC#N)O/C=C/[N+](=O)[O-]	0.0
C=C[C@H](CC#N)O/C=C\[N+](=O)[O-]	3.3

**C11H17N3O3S**

isomer	relative enthalpy (kcal/mol)
COC(=O)[C@H](CC[C@H]1CNCOC1)c1cnsn1	0.0
COC(=O)[C@H](CC[C@@H]1CNCOC1)c1cnsn1	0.4

**C5H6FNO3**

isomer	relative enthalpy (kcal/mol)
C=C[C@H](F)O/C=C/[N+](=O)[O-]	0.0
C=C[C@H](F)O/C=C\[N+](=O)[O-]	3.3

**C9H12O4**

isomer	relative enthalpy (kcal/mol)
C=C(CO/C=C/C(C)=O)CC(=O)O	0.0
C=C(CO/C=C\C(C)=O)CC(=O)O	1.4